# Tautomers (calculated, isolated molecules, 298.15 K, from a machine-learned potential, ±3 kJ/mol)

tautomer A: tautomer B | ΔH (A to B) (kJ/mol) | ΔG (A to B) (kJ/mol)
- COC(O)=CC(=CO)S(C)(=O)=O: COC(=O)CC(C=O)S(C)(=O)=O | -87.3 | -91.2
- COC(=O)CC(=CO)S(C)(=O)=O: COC(=O)CC(C=O)S(C)(=O)=O | -5.0 | -9.3
- COC(O)=CC(C=O)S(C)(=O)=O: COC(=O)CC(C=O)S(C)(=O)=O | -93.0 | -93.9
- CC(O)=C1C=c2cccc(-c3ccccc3)c2=N1: CC(=O)c1cc2cccc(-c3ccccc3)c2[nH]1 | -98.1 | -100.8
- CC(=O)C1C=c2cccc(-c3ccccc3)c2=N1: CC(=O)c1cc2cccc(-c3ccccc3)c2[nH]1 | -143.2 | -143.8
- C=C(O)C1C=c2cccc(-c3ccccc3)c2=N1: CC(=O)c1cc2cccc(-c3ccccc3)c2[nH]1 | -196.9 | -199.6
- C=C(O)c1cc2cccc(-c3ccccc3)c2[nH]1: CC(=O)c1cc2cccc(-c3ccccc3)c2[nH]1 | -60.3 | -63.0
- CC(O)=CC(c1ccccc1)S(C)=O: CC(=O)CC(c1ccccc1)S(C)=O | -20.1 | -24.6
- C=C(O)CC(c1ccccc1)S(C)=O: CC(=O)CC(c1ccccc1)S(C)=O | -39.6 | -44.6
- Cc1cccc(S(=O)(=O)NC=[N+]([O-])O)c1: Cc1cccc(S(=O)(=O)NC[N+](=O)[O-])c1 | -50.9 | -49.2
- N=C(O)c1ccc2c(c1)CSCS2: NC(=O)c1ccc2c(c1)CSCS2 | -47.5 | -48.7
- C=C(O)CC(C)CC(C)(C)C: CC(=O)CC(C)CC(C)(C)C | -46.5 | -48.9
- CC(O)=CC(C)CC(C)(C)C: CC(=O)CC(C)CC(C)(C)C | -45.2 | -45.2
- COC=C(O)C(=O)c1ccc(Cl)cc1: COCC(=O)C(=O)c1ccc(Cl)cc1 | 4.5 | 1.9
- C=C(O)Oc1ccc(CO)nn1: CC(=O)Oc1ccc(CO)nn1 | -86.7 | -91.0